# Electron affinities of radicals, computed (isolated molecules, 298.15 K, ±0.6 kcal/mol)

radical: anion, electron affinity (kcal/mol)
- O=C1[CH]C(C2CC2)CCN1c1ccccc1: O=C1[CH-]C(C2CC2)CCN1c1ccccc1, 41.2